Conformers of COCOC(=O)[C@H](N)N(C)C, computed (isolated molecules, atoms numbered as in the SMILES, hydrogens last, ±0.1 kcal/mol)

conformer,shape,relative energy (kcal/mol)
1,C1-O2-C3-O4 70°; O2-C3-O4-C5 180°; C3-O4-C5-O6 0°; O4-C5-C7-N8 -150°; C5-C7-N8-H18 -41°,0.00
2,C1-O2-C3-O4 -69°; O2-C3-O4-C5 -87°; C3-O4-C5-O6 -2°; O4-C5-C7-N8 -155°; C5-C7-N8-H18 -33°,0.68
3,C1-O2-C3-O4 -72°; O2-C3-O4-C5 177°; C3-O4-C5-O6 1°; O4-C5-C7-N8 33°; C5-C7-N8-H18 -171°,0.76
4,C1-O2-C3-O4 -69°; O2-C3-O4-C5 -128°; C3-O4-C5-O6 -5°; O4-C5-C7-N8 -153°; C5-C7-N8-H18 -161°,0.81
5,C1-O2-C3-O4 70°; O2-C3-O4-C5 177°; C3-O4-C5-O6 1°; O4-C5-C7-N8 -141°; C5-C7-N8-H18 -172°,1.25